Calculated electron affinities of radicals (gas phase, 298.15 K, ±2 kJ/mol):

radical	anion	electron affinity (kJ/mol)
[C]#CC=CCC(N)=O	[C-]#CC=CCC(N)=O	349
C#CC=C[CH]C(N)=O	C#CC=C[CH-]C(N)=O	184
C#CC=CCC([NH])=O	C#CC=CCC([NH-])=O	296
COc1cccc(C(=O)[N]CC2CC2)c1	COc1cccc(C(=O)[N-]CC2CC2)c1	284
CC(C)(C)C1CCN(C([O])=O)CC1	CC(C)(C)C1CCN(C(=O)[O-])CC1	320
[O]CC1OC1c1ccc(C(F)(F)F)cc1	[O-]CC1OC1c1ccc(C(F)(F)F)cc1	241